Bond dissociation enthalpies (computed, gas phase, 298.15 K, from a machine-learned potential, ±0.5 kcal/mol):

Fc1ccc(C2CCC2C2CCC2)cc1

bond: radicals formed, bond dissociation enthalpy (kcal/mol)
C-H: Fc1ccc([C]2CCC2C2CCC2)cc1 + [H] (hydrogen atom), 87.5
C-C: Fc1ccc(C2[CH]CC2)cc1 + [CH]1CCC1, 92.4
C-H: Fc1ccc(C2CCC2[C]2CCC2)cc1 + [H] (hydrogen atom), 97.3
C-H: Fc1ccc(C2CC[C]2C2CCC2)cc1 + [H] (hydrogen atom), 97.7
C-H: Fc1ccc(C2CCC2C2C[CH]C2)cc1 + [H] (hydrogen atom), 99.8
C-H: Fc1ccc(C2CCC2C2[CH]CC2)cc1 + [H] (hydrogen atom), 100.3
C-H: Fc1ccc(C2[CH]CC2C2CCC2)cc1 + [H] (hydrogen atom), 100.3
C-H: Fc1ccc(C2C[CH]C2C2CCC2)cc1 + [H] (hydrogen atom), 100.8
C-C: Fc1cc[c]cc1 + [CH]1CCC1C1CCC1, 105.7
C-H: Fc1c[c]c(C2CCC2C2CCC2)cc1 + [H] (hydrogen atom), 112.8
C-H: Fc1[c]cc(C2CCC2C2CCC2)cc1 + [H] (hydrogen atom), 114.9
C-F: [F] (fluorine atom) + [c]1ccc(C2CCC2C2CCC2)cc1, 126.6

N#CC1CCC1 (cyanocyclobutane)

C-H: N#C[C]1CCC1 + [H] (hydrogen atom), 92.1
C-H: N#CC1C[CH]C1 + [H] (hydrogen atom), 100.6
C-H: N#CC1[CH]CC1 + [H] (hydrogen atom), 101.6
C-C: [C]#N + [CH]1CCC1, 122.0